# Calculated bonds broken and formed (isolated molecules, 298.15 K, bond dissociation enthalpies in kcal/mol, ±0.5 kcal/mol)

CC(=O)SCC1CC1 + ammonia (N) -> methylamine (CN) + O=CSCC1CC1; broken C-C in CC(=O)SCC1CC1 83.4, N-H in ammonia (N) 107.2; formed C-N in methylamine (CN) 84.2, C-H in O=CSCC1CC1 87.9; ΔH 190.6 - 172.1 = 18.5 kcal/mol

NCC=CCF + hydrogen chloride (Cl) -> NC(Cl)C=CCF + hydrogen ([H][H]); broken C-H in NCC=CCF 76.7, Cl-H in hydrogen chloride (Cl) 103.0; formed C-Cl in NC(Cl)C=CCF 66.3, H-H in hydrogen ([H][H]) 104.1; ΔH 179.7 - 170.4 = 9.3 kcal/mol